Calculated geometry (gas phase, Å, at the energy minimum)

COC(=O)[C@H]1C[C@@H](C)CCC1=O, C9H14O3

26
C9H14O3
C 1.836 -0.544 -0.258
H -4.888 0.553 -1.093
C 1.759 -0.910 1.221
H -0.851 -0.991 -0.862
H -3.867 1.842 -1.792
C -1.747 0.913 -0.545
H 0.890 1.383 -0.055
C -0.656 -0.092 -0.272
C 0.735 0.453 -0.607
C 0.385 -1.468 1.602
H 1.669 -1.456 -0.843
H 3.401 0.927 -0.043
H 0.775 0.709 -1.667
H 0.220 -2.409 1.069
O -2.915 0.300 -0.776
H 3.267 0.265 -1.672
O -1.599 2.106 -0.548
H 1.961 -0.014 1.816
H 0.299 -1.656 2.669
H 3.994 -0.699 -0.384
C -0.705 -0.508 1.196
H -4.149 1.794 -0.042
O -1.527 -0.072 1.967
H 2.533 -1.637 1.470
C -4.026 1.190 -0.937
C 3.205 0.017 -0.613

Rotational constants (GHz): 1.752, 0.589, 0.486

COC(=O)[C@H]1C[C@H](C2CC2)CCC1=O, C11H16O3

30
C11H16O3
C -0.649 -0.107 -0.721
H -3.005 1.022 1.590
H -0.042 1.919 -1.082
H -0.294 -0.966 -0.139
C -1.043 -1.919 -2.535
H 0.752 -1.295 -3.694
C -2.043 0.266 -0.223
H -2.728 -0.569 -0.379
C 1.120 0.430 1.775
C 0.387 1.485 0.977
H -1.256 -2.599 -1.722
C -2.036 0.658 1.258
H 2.938 -1.455 1.957
H -2.418 1.101 -0.822
H -1.759 -0.210 1.860
O 2.442 0.526 1.573
H 3.076 -0.358 3.341
H -1.006 0.263 -2.853
H -1.624 -2.085 -3.430
O 0.617 -0.406 2.483
H 1.108 -1.814 -1.986
H 4.252 -0.245 2.001
C 3.223 -0.453 2.268
C 0.378 -1.447 -2.694
C 0.308 1.061 -0.502
C -0.673 -0.511 -2.172
O -1.265 2.751 2.128
H 1.308 0.815 -0.863
C -1.011 1.726 1.536
H 0.945 2.415 1.070

Rotational constants (GHz): 0.848, 0.542, 0.386

COC(=O)[C@H]1C[C@@H](C2CC2)CCC1=O, C11H16O3

30
C11H16O3
C -0.593 0.219 -0.261
H -0.877 -0.137 -1.254
H -1.625 -2.306 2.887
C 0.482 -1.967 0.317
H 2.719 4.549 -1.735
C 0.777 0.897 -0.358
O 0.071 2.067 -2.341
C 1.843 -0.140 -0.704
H -2.306 -2.008 -0.111
H 0.211 -2.391 -0.654
H 1.050 1.319 0.613
C -0.580 -0.948 0.722
H -2.939 -3.193 1.992
H 2.174 -0.980 1.212
C 1.871 -1.331 0.221
H -1.342 0.954 0.035
H 0.500 -2.792 1.031
H -4.006 -0.987 1.400
H 2.173 3.471 -3.050
C -2.338 -2.300 2.075
C -1.941 -1.584 0.817
C 1.914 3.919 -2.095
H 0.996 4.490 -2.203
H 2.621 -2.031 -0.142
O 2.574 -0.025 -1.660
C -2.976 -0.982 1.721
O 1.752 2.898 -1.103
H -0.322 -0.561 1.717
H -2.684 -0.117 2.299
C 0.800 2.000 -1.386

Rotational constants (GHz): 1.331, 0.379, 0.318

COC(=O)[C@H]1C[C@@H](N)CCC1=O, C8H13NO3

25
C8H13NO3
C -0.992 1.376 -0.842
N -0.556 0.015 1.737
H -0.966 0.627 2.430
O -0.171 0.476 -2.901
H 0.427 -1.632 -1.770
C 3.219 0.661 0.318
C 0.154 -0.916 -0.993
C -2.099 0.732 0.000
H 2.984 0.689 1.379
O 2.025 0.431 -0.438
C -1.580 -0.456 0.805
H 3.596 1.620 -0.019
H -1.379 2.162 -1.486
O 1.837 -1.547 0.604
C -0.306 0.349 -1.704
H -2.527 1.478 0.673
H 3.943 -0.127 0.130
H -0.580 -2.342 0.436
H -0.131 -0.762 2.228
H -2.908 0.389 -0.649
C -0.973 -1.497 -0.130
H -2.430 -0.923 1.316
C 1.411 -0.724 -0.165
H -0.239 1.798 -0.175
H -1.759 -1.875 -0.786

Rotational constants (GHz): 1.245, 0.881, 0.704

COC(=O)[C@H]1C[C@H](OC(C)=O)CCC1=O, C10H14O5

29
C10H14O5
H -0.075 -0.611 -1.019
H 0.277 2.375 1.288
H -0.061 0.522 2.833
C 0.356 1.353 0.923
C 2.479 2.083 0.157
H -1.755 1.033 0.926
C 0.712 0.420 2.068
C 3.475 1.960 -0.957
H 3.811 0.928 -1.034
H 4.319 2.611 -0.760
O 1.394 1.319 -0.085
C -0.924 0.933 0.228
C -2.169 -0.967 -0.853
C -0.474 -1.440 0.890
H 1.622 -1.151 0.908
H -2.882 -3.329 -2.904
C -3.194 -2.530 -2.242
H -3.802 -2.918 -1.429
O -1.984 -1.967 -1.722
H 3.006 2.226 -1.902
H -3.758 -1.776 -2.785
O -1.147 -2.391 1.212
O -3.243 -0.502 -0.575
H -1.126 1.597 -0.611
H 1.654 0.731 2.516
C -0.857 -0.516 -0.263
O 2.610 2.763 1.141
H 0.945 -1.716 2.444
C 0.790 -1.039 1.607

Rotational constants (GHz): 1.189, 0.320, 0.295

COC(=O)[C@H]1C[C@H](S(C)(=O)=O)CCC1=O, C9H14O5S

29
C9H14O5S
C 0.235 -1.566 0.743
C -0.306 -0.837 -0.486
H 3.208 0.256 0.914
H -2.746 -1.349 1.215
H 2.239 -1.862 0.108
H -1.597 2.842 -3.495
H 2.070 -1.802 1.857
H 1.697 0.652 1.757
C -0.677 3.214 -3.052
C 1.599 0.792 -0.357
O -0.427 2.561 -1.801
H -2.164 -2.910 1.892
H -1.391 -0.924 -0.554
C 0.094 0.641 -0.556
O -0.767 0.273 2.366
H 0.149 3.033 -3.734
C -2.242 -1.838 2.043
H 0.052 -2.638 0.640
C -0.297 1.235 -1.887
H -0.388 1.198 0.248
H 0.092 -1.337 -1.370
H -0.760 4.268 -2.818
O 0.010 -1.880 3.324
O -0.463 0.601 -2.898
C 1.738 -1.343 0.928
O 2.305 1.359 -1.157
H -2.763 -1.626 2.974
S -0.627 -1.155 2.263
C 2.128 0.139 0.895

Rotational constants (GHz): 1.037, 0.338, 0.299